Conformers of CO[C@@]1([C@@H](C)Br)C[C@@](Cl)(C(=O)O)c2c1cc(C#N)nc2Cl (computed, gas phase, atoms numbered as in the SMILES, hydrogens last, machine-learned potential, ±0.4 kJ/mol)

| conformer | shape | relative energy (kJ/mol) |
| --- | --- | --- |
| 1 | C1-O2-C3-C4 173°; O2-C3-C4-C5 61°; C7-C8-C10-O11 87°; C8-C10-O12-H31 176° | 0.0 |
| 2 | C1-O2-C3-C4 171°; O2-C3-C4-C5 61°; C7-C8-C10-O11 63°; C8-C10-O12-H31 -6° | 0.3 |
| 3 | C1-O2-C3-C4 80°; O2-C3-C4-C5 61°; C7-C8-C10-O11 119°; C8-C10-O12-H31 180° | 2.8 |
| 4 | C1-O2-C3-C4 172°; O2-C3-C4-C5 -176°; C7-C8-C10-O11 74°; C8-C10-O12-H31 177° | 5.9 |
| 5 | C1-O2-C3-C4 172°; O2-C3-C4-C5 -178°; C7-C8-C10-O11 62°; C8-C10-O12-H31 -6° | 8.4 |